**Calculated geometry (gas phase, Å, at the energy minimum)**

31
C12H13F3N2O
C -4.491 0.080 1.493
H -5.784 -1.864 0.248
N -4.306 -0.410 0.138
H 1.251 0.188 -2.002
C 2.713 0.387 1.047
F 6.538 1.353 -0.117
C -1.810 -0.793 0.283
C -4.729 -1.792 -0.013
H 4.775 0.884 1.407
C 0.376 -0.185 0.524
C 2.030 0.343 -1.269
H -5.547 0.013 1.751
O -1.881 -1.592 1.186
C 1.724 0.190 0.087
C 4.298 0.881 -0.681
H -2.961 -0.444 -1.447
F 6.173 0.368 -1.998
C 4.006 0.733 0.666
H -4.618 -2.089 -1.055
H -4.200 1.130 1.539
N -0.575 -0.395 -0.301
H -2.816 0.939 -0.394
C 5.677 1.262 -1.133
H 2.473 0.266 2.095
H -4.165 -2.489 0.615
C -3.000 -0.140 -0.398
C 3.312 0.687 -1.652
H 0.216 -0.284 1.600
H 3.559 0.806 -2.698
H -3.914 -0.478 2.239
F 5.676 2.445 -1.761
SMILES: CN(C)CC(=O)/N=C/c1ccc(C(F)(F)F)cc1

31
C12H13F3N2O
F 4.056 -1.594 0.342
C 1.972 -1.933 -0.686
H -2.926 2.239 0.667
H -0.017 1.425 2.619
H -0.131 0.045 1.512
H -2.413 1.422 2.161
C -0.410 -1.832 -0.376
C -1.778 -0.196 -1.700
O -3.017 -0.799 1.129
F 4.019 -2.821 -1.422
N -2.706 0.184 -0.923
C -0.489 -0.820 -1.331
F 3.231 -3.581 0.434
C 3.318 -2.490 -0.330
C -2.652 0.149 0.473
H -1.939 -0.036 -2.765
C 1.900 -0.932 -1.654
H 0.358 3.494 0.550
H 2.799 -0.591 -2.147
C 0.824 -2.390 -0.056
H -1.308 -2.185 0.110
C -0.668 3.265 0.834
H 1.072 1.303 1.218
H -0.830 3.636 1.857
C 0.669 -0.391 -1.984
C 0.057 1.116 1.566
N -0.888 1.833 0.724
C -2.253 1.486 1.077
H -1.339 3.795 0.161
H 0.603 0.380 -2.739
H 0.888 -3.180 0.678
SMILES: CN(C)CC(=O)/N=C\c1ccc(C(F)(F)F)cc1

21
C8H11ClO
H 1.081 -1.439 0.354
C -0.009 -0.059 -1.913
H -0.076 0.195 -2.963
C 0.315 -2.342 -2.620
Cl 1.429 2.997 0.753
H -0.877 2.739 0.538
C -0.474 0.642 2.969
H 0.433 -3.011 -0.144
C -0.126 2.073 0.964
C -0.123 0.983 -1.083
O -0.078 0.874 0.282
C 0.197 -1.472 -1.605
H -0.258 1.989 -1.459
H -0.422 -0.256 2.373
H 0.467 -3.396 -2.438
H -0.631 0.542 4.032
C -0.343 1.846 2.419
H 0.262 -2.014 -3.649
C 0.271 -1.936 -0.178
H -0.652 -1.703 0.352
H -0.384 2.747 3.016
SMILES: C=C[C@@H](Cl)O/C=C\C(=C)C